# Conformers (calculated, isolated molecules, atoms numbered as in the SMILES, hydrogens last, ±0.4 kJ/mol)

## C#C[C@@H]1C[C@@H](NC(C)=O)CO1

{"conformer": "1", "shape": "C4-C5-N6-C7 -78°; C5-N6-C7-C8 176°", "energy_above_the_lowest_kj_per_mol": 0.0}
{"conformer": "2", "shape": "C4-C5-N6-C7 -78°; C5-N6-C7-C8 175°", "energy_above_the_lowest_kj_per_mol": 0.0}
{"conformer": "3", "shape": "C4-C5-N6-C7 -168°; C5-N6-C7-C8 -174°", "energy_above_the_lowest_kj_per_mol": 2.3}
{"conformer": "4", "shape": "C4-C5-N6-C7 53°; C5-N6-C7-C8 -178°", "energy_above_the_lowest_kj_per_mol": 4.6}

## C#C[C@@H]1C[C@H](NC(C)=O)CO1

{"conformer": "1", "shape": "C4-C5-N6-C7 170°; C5-N6-C7-C8 173°", "energy_above_the_lowest_kj_per_mol": 0.0}
{"conformer": "2", "shape": "C4-C5-N6-C7 79°; C5-N6-C7-C8 -170°", "energy_above_the_lowest_kj_per_mol": 0.9}
{"conformer": "3", "shape": "C4-C5-N6-C7 163°; C5-N6-C7-C8 176°", "energy_above_the_lowest_kj_per_mol": 1.0}
{"conformer": "4", "shape": "C4-C5-N6-C7 83°; C5-N6-C7-C8 -176°", "energy_above_the_lowest_kj_per_mol": 9.9}
{"conformer": "5", "shape": "C4-C5-N6-C7 -57°; C5-N6-C7-C8 178°", "energy_above_the_lowest_kj_per_mol": 14.2}

## COc1[nH]cnc1CC[Si@@](C)(CS)c1ccccc1

{"conformer": "1", "shape": "C1-O2-C3-N4 165°; N6-C7-C8-C9 56°; C7-C8-C9-Si10 58°; C8-C9-Si10-C11 162°; C9-Si10-C12-S13 -167°", "energy_above_the_lowest_kj_per_mol": 0.0}
{"conformer": "2", "shape": "C1-O2-C3-N4 143°; N6-C7-C8-C9 108°; C7-C8-C9-Si10 -52°; C8-C9-Si10-C11 -166°; C9-Si10-C12-S13 -170°", "energy_above_the_lowest_kj_per_mol": 3.3}
{"conformer": "3", "shape": "C1-O2-C3-N4 140°; N6-C7-C8-C9 109°; C7-C8-C9-Si10 -60°; C8-C9-Si10-C11 -45°; C9-Si10-C12-S13 56°", "energy_above_the_lowest_kj_per_mol": 3.7}
{"conformer": "4", "shape": "C1-O2-C3-N4 98°; N6-C7-C8-C9 69°; C7-C8-C9-Si10 63°; C8-C9-Si10-C11 53°; C9-Si10-C12-S13 49°", "energy_above_the_lowest_kj_per_mol": 4.7}
{"conformer": "5", "shape": "C1-O2-C3-N4 136°; N6-C7-C8-C9 115°; C7-C8-C9-Si10 -62°; C8-C9-Si10-C11 66°; C9-Si10-C12-S13 45°", "energy_above_the_lowest_kj_per_mol": 8.7}

## CC(C)(C)/C=C/[C@@H](F)C=O

{"conformer": "1", "shape": "C1-C2-C5-C6 123°; C5-C6-C7-F8 -3°; C6-C7-C9-O10 78°", "energy_above_the_lowest_kj_per_mol": 0.0}
{"conformer": "2", "shape": "C1-C2-C5-C6 120°; C5-C6-C7-F8 -140°; C6-C7-C9-O10 85°", "energy_above_the_lowest_kj_per_mol": 4.4}
{"conformer": "3", "shape": "C1-C2-C5-C6 2°; C5-C6-C7-F8 128°; C6-C7-C9-O10 -113°", "energy_above_the_lowest_kj_per_mol": 5.6}
{"conformer": "4", "shape": "C1-C2-C5-C6 121°; C5-C6-C7-F8 -104°; C6-C7-C9-O10 -114°", "energy_above_the_lowest_kj_per_mol": 11.1}

## CN(C)c1ccc(-c2cccs2)o1

{"conformer": "1", "shape": "C1-N2-C4-C5 -141°; C6-C7-C8-C9 176°", "energy_above_the_lowest_kj_per_mol": 0.0}
{"conformer": "2", "shape": "C1-N2-C4-C5 8°; C6-C7-C8-C9 8°", "energy_above_the_lowest_kj_per_mol": 1.2}

## NCCBc1cccs1

{"conformer": "1", "shape": "H10-N1-C2-C3 -65°; N1-C2-C3-B4 -50°; C2-C3-B4-C5 128°; C3-B4-C5-C6 177°", "energy_above_the_lowest_kj_per_mol": 0.0}
{"conformer": "2", "shape": "H10-N1-C2-C3 -56°; N1-C2-C3-B4 -62°; C2-C3-B4-C5 154°; C3-B4-C5-C6 176°", "energy_above_the_lowest_kj_per_mol": 4.8}
{"conformer": "3", "shape": "H10-N1-C2-C3 -178°; N1-C2-C3-B4 -176°; C2-C3-B4-C5 178°; C3-B4-C5-C6 179°", "energy_above_the_lowest_kj_per_mol": 5.0}
{"conformer": "4", "shape": "H10-N1-C2-C3 -59°; N1-C2-C3-B4 -180°; C2-C3-B4-C5 179°; C3-B4-C5-C6 -179°", "energy_above_the_lowest_kj_per_mol": 5.9}
{"conformer": "5", "shape": "H10-N1-C2-C3 -61°; N1-C2-C3-B4 -177°; C2-C3-B4-C5 179°; C3-B4-C5-C6 -1°", "energy_above_the_lowest_kj_per_mol": 6.2}